# Conformers of CC(=O)CCc1cc[nH]c1SCC(F)(F)F (computed, gas phase, atoms numbered as in the SMILES, hydrogens last, ±0.004 eV)

| conformer | shape | energy above the lowest (eV) |
| --- | --- | --- |
| 1 | C1-C2-C4-C5 111°; C2-C4-C5-C6 -61°; C4-C5-C6-C7 -61°; N9-C10-S11-C12 95°; C10-S11-C12-C13 -67° | 0.000 |
| 2 | C1-C2-C4-C5 -81°; C2-C4-C5-C6 -68°; C4-C5-C6-C7 -81°; N9-C10-S11-C12 77°; C10-S11-C12-C13 -93° | 0.039 |
| 3 | C1-C2-C4-C5 -180°; C2-C4-C5-C6 -178°; C4-C5-C6-C7 91°; N9-C10-S11-C12 90°; C10-S11-C12-C13 -88° | 0.080 |
| 4 | C1-C2-C4-C5 119°; C2-C4-C5-C6 -61°; C4-C5-C6-C7 87°; N9-C10-S11-C12 89°; C10-S11-C12-C13 -88° | 0.080 |
| 5 | C1-C2-C4-C5 175°; C2-C4-C5-C6 -179°; C4-C5-C6-C7 81°; N9-C10-S11-C12 90°; C10-S11-C12-C13 -88° | 0.082 |